**Computed electron affinities of radicals (isolated molecules, 298.15 K, machine-learned potential, ±1.8 kJ/mol)**

radical: anion | electron affinity (kJ/mol)
CC(C)SC1C[N]1: CC(C)SC1C[N-]1 | 142.6